**Calculated tautomeric equilibria (gas phase, 298.15 K, ±1.4 to 3 kJ/mol)**

| tautomer A | tautomer B | ΔH (A to B) (kJ/mol) | ΔG (A to B) (kJ/mol) |
| --- | --- | --- | --- |
| C=C(S)OCCOC | COCCOC(C)=S | -63.8 | -63.0 |
| C=C(S)OCOC | COCOC(C)=S | -55.3 | -56.9 |
| COc1ccc(C=C(S)OCC(N)=O)cc1 | COc1ccc(CC(=S)OCC(N)=O)cc1 | -56.0 | -53.9 |
| COc1ccc(C=C(S)OC=C(N)O)cc1 | COc1ccc(CC(=S)OCC(N)=O)cc1 | -160.1 | -157.5 |
| COc1ccc(CC(=S)OCC(=N)O)cc1 | COc1ccc(CC(=S)OCC(N)=O)cc1 | -53.0 | -53.9 |
| COc1ccc(CC(=S)OC=C(N)O)cc1 | COc1ccc(CC(=S)OCC(N)=O)cc1 | -104.8 | -103.8 |
| COc1ccc(C=C(S)OCCC#N)cc1 | COc1ccc(CC(=S)OCCC#N)cc1 | -52.0 | -48.2 |
| C=C(S)OCc1ccc(OC)cc1 | COc1ccc(COC(C)=S)cc1 | -63.3 | -65.1 |
| CP(C)CC(=S)OC=C(O)O | CP(C)CC(=S)OCC(=O)O | -111.7 | -107.6 |
| CP(C)C=C(S)OCC(=O)O | CP(C)CC(=S)OCC(=O)O | -63.8 | -59.2 |
| CP(C)C=C(S)OC=C(O)O | CP(C)CC(=S)OCC(=O)O | -157.3 | -150.7 |
| CP(C)C=C(S)OCc1ccccc1 | CP(C)CC(=S)OCc1ccccc1 | -54.3 | -51.4 |
| CP(C)COC(S)=CC1CO1 | CP(C)COC(=S)CC1CO1 | -62.5 | -60.3 |